Enthalpies of isomers of C15H26N2O4S, calculated (gas phase, 298.15 K, ±1.3 kJ/mol)

isomer	relative enthalpy (kJ/mol)
C[C@H](O[C@]1(CO)CC[C@H]2SCCCC[C@@H]2O1)/C(N)=C\C(N)=O	29
C[C@H](O[C@]1(CO)CC[C@@H]2SCCCC[C@H]2O1)/C(N)=C\C(N)=O	18
C[C@H](O[C@]1(CO)CC[C@@H]2SCCCC[C@@H]2O1)/C(N)=C/C(N)=O	0